Deprotonation enthalpies, calculated (isolated molecules, 298.15 K, machine-learned potential, ±0.4 kcal/mol)

ON=C(Cl)CS:

ion formed	atom	deprotonation enthalpy (kcal/mol)
ON=C(Cl)C[S-]	S	343.0
[O-]N=C(Cl)CS	O	347.5

ON=C(F)CCl:

ion formed	atom	deprotonation enthalpy (kcal/mol)
[O-]N=C(F)CCl	O	349.8

ON=C(O)CC1CO1:

ion formed	atom	deprotonation enthalpy (kcal/mol)
[O-]C(CC1CO1)=NO	O	345.8